Computed enthalpies of isomers (gas phase, 298.15 K)

C9H7F3N2O3 (±0.03 eV):

isomer: relative enthalpy (eV)
- NC(=O)N(C(=O)O)c1ccc(C(F)(F)F)cc1: 0.000
- O=C(CC(F)(F)F)Nc1cccc([N+](=O)[O-])c1: 3.759
- O=C(N[C@@H]([N+](=O)[O-])C(F)(F)F)c1ccccc1: 4.003
- O=[N+]([O-])[C@@]1(O)c2ccncc2C[C@H]1C(F)(F)F: 4.222
- O/N=C(\OC(F)(F)F)c1cccc(/C=N/O)c1: 4.841
- O=[N+]([O-])c1ccc(N2C[C@@H]2OC(F)(F)F)cc1: 5.515

C14H19N3O2 (±0.013 eV):

- O=C(c1nnco1)[C@@H]1C[C@@H]2NCC[C@H]3CCC[C@]32C1: 0.000
- O=C(c1nnco1)[C@@H]1C[C@@H]2NCC[C@@H]3CCC[C@]32C1: 0.037
- O=C(c1nnco1)[C@@H]1C[C@@H]2NCC[C@@H]3CCC[C@@]32C1: 0.081
- O=C(c1nnco1)[C@@H]1C[C@@H]2NCC[C@H]3CCC[C@@]32C1: 1.061

C5H9NO3S (±0.02 eV):

- CSCC(=O)NCC(=O)O: 0.000
- CS(=O)(=O)[C@@H](C=O)/C=C\N: 1.939

C12H16N4O5S2 (±0.014 eV):

- C[C@@H]1N[C@@]2(C)CS[C@H]([C@H](Cc3ncns3)[N+](=O)[O-])O[C@@]12C(=O)O: 0.000
- C[C@@H]1N[C@]2(C)CS[C@@H]([C@H](Cc3ncns3)[N+](=O)[O-])O[C@]12C(=O)O: 0.132
- C[C@@H]1N[C@]2(C)CS[C@@H]([C@@H](Cc3ncns3)[N+](=O)[O-])O[C@@]12C(=O)O: 0.612
- C[C@@H]1N[C@]2(C)CS[C@@H]([C@H](Cc3ncns3)[N+](=O)[O-])O[C@@]12C(=O)O: 0.721

C13H16F3N3OS (±0.013 eV):

- O=C(Cc1cn[nH]n1)[C@@H]1CC[C@@H]2[C@H](CS[C@H]2C(F)(F)F)C1: 0.000
- O=C(Cc1cn[nH]n1)[C@@H]1CC[C@@H]2[C@@H](CS[C@H]2C(F)(F)F)C1: 0.014
- O=C(Cc1cn[nH]n1)[C@@H]1CC[C@@H]2[C@H](CS[C@@H]2C(F)(F)F)C1: 0.049
- O=C(Cc1cn[nH]n1)[C@@H]1CC[C@@H]2[C@@H](CS[C@@H]2C(F)(F)F)C1: 0.122

C6H11NO3 (±0.009 eV):

- CC(=O)O[C@@H](CN)[C@H]1CO1: 0.000
- CC(=O)O[C@@H](CN)[C@@H]1CO1: 0.039

C10H16P2 (±0.02 eV):

- Cc1ccc(C[P@@H]P(C)C)cc1: 0.000
- CP(C)C[P@@](C)c1ccccc1: 0.121
- CP(C)[P@@H]CCc1ccccc1: 0.179
- Cc1ccc([P@@H]CP(C)C)cc1: 0.213

C9H11NO2 (±0.01 eV):

- C=CC/C=C/C=C/C=C/[N+](=O)[O-]: 0.000
- C=CC/C=C/C=C\C=C\[N+](=O)[O-]: 0.062
- C=CC/C=C/C=C/C=C\[N+](=O)[O-]: 0.086
- C=CC/C=C/C=C\C=C/[N+](=O)[O-]: 0.179